Distorted molecules, computed positions (nm) and forces (kJ/mol/nm, ±9). Atoms in the order of the SMILES, hydrogens last

C/C(=C\S(C)(=O)=O)c1ccccc1

Energy above the relaxed shape: 36.7 kJ/mol

atom x y z Fx Fy Fz
C1 -0.0179 -0.1900 0.0392 7 -32 -18
C2 -0.0164 -0.0505 -0.0162 32 35 7
C3 -0.1177 0.0064 -0.0837 -5 -8 11
S4 -0.2727 -0.0672 -0.1208 36 -53 48
C5 -0.3661 -0.0469 0.0280 -20 -19 0
O6 -0.3330 0.0150 -0.2214 -23 40 -42
O7 -0.2572 -0.2081 -0.1427 -6 14 0
C8 0.1077 0.0279 0.0054 128 -33 2
C9 0.1034 0.1663 0.0252 5440 -2930 -165
C10 0.2201 0.2389 0.0447 116 -97 -14
C11 0.3433 0.1745 0.0443 22 19 11
C12 0.3489 0.0369 0.0254 29 19 4
C13 0.2321 -0.0360 0.0072 -46 -32 -11
H14 0.0449 -0.2548 -0.0223 -14 16 17
H15 -0.1170 -0.2337 0.0394 -2 1 -3
H16 0.0237 -0.1900 0.1398 1 1 3
H17 -0.1097 0.1058 -0.1253 5 22 -8
H18 -0.3164 -0.0998 0.1090 0 2 -8
H19 -0.3754 0.0590 0.0498 3 9 5
H20 -0.4638 -0.0906 0.0083 11 8 0
H21 0.0194 0.2108 0.0277 -5685 3002 161
H22 0.2148 0.3455 0.0611 -19 21 -1
H23 0.4343 0.2309 0.0596 -5 -6 -7
H24 0.4443 -0.0140 0.0249 -11 8 3
H25 0.2381 -0.1428 -0.0074 8 -8 2

O/C(=C\c1cccs1)COc1ccccc1

Energy above the relaxed shape: 143.1 kJ/mol

atom x y z Fx Fy Fz
O1 0.1070 0.1625 -0.0309 -493 -349 1288
C2 -0.0091 0.1316 0.0384 877 765 -185
C3 -0.0076 0.1038 0.1689 -498 -921 1150
C4 0.1061 0.0839 0.2574 2674 1300 -1464
C5 0.2467 0.1130 0.2257 -2993 -2204 2956
C6 0.3296 0.0745 0.3359 -1498 1061 -689
C7 0.2580 0.0431 0.4473 -251 -795 209
S8 0.0897 0.0304 0.4198 193 445 -494
C9 -0.1359 0.1515 -0.0388 585 920 1336
O10 -0.1165 0.1124 -0.1684 -319 1717 -1158
C11 -0.1286 -0.0142 -0.1989 86 -3069 -643
C12 -0.1346 -0.0443 -0.3367 207 4534 -355
C13 -0.1376 -0.1667 -0.3797 -661 -6422 410
C14 -0.1382 -0.2808 -0.2803 -170 477 -7197
C15 -0.1314 -0.2488 -0.1578 39 -1725 6578
C16 -0.1293 -0.1211 -0.1102 128 3473 939
H17 0.0857 0.1708 -0.1228 -280 -6 -730
H18 -0.1044 0.0803 0.2160 340 225 -445
H19 0.2801 0.1373 0.1311 440 602 -1588
H20 0.4338 0.0833 0.3312 1213 -4 162
H21 0.2917 0.0087 0.5424 376 -12 337
H22 -0.2179 0.1047 0.0118 -504 -591 99
H23 -0.1606 0.2570 -0.0434 109 298 -42
H24 -0.1362 0.0416 -0.4096 7 -872 882
H25 -0.1522 -0.2018 -0.4810 233 641 -189
H26 -0.1456 -0.3849 -0.3129 118 535 -93
H27 -0.1300 -0.3286 -0.0789 -37 675 -801
H28 -0.1260 -0.0929 -0.0047 81 -699 -273

CC/C(CC(=O)O)=N\O

Energy above the relaxed shape: 39.7 kJ/mol

atom x y z Fx Fy Fz
C1 -0.1638 -0.1460 -0.0573 -1357 921 1622
C2 -0.0903 -0.0154 -0.0801 757 209 -433
C3 -0.0229 0.0374 0.0453 2224 -3583 -4022
C4 0.1190 -0.0047 0.0741 14 1622 -204
C5 0.2165 0.0595 -0.0259 -727 -1942 2640
O6 0.1873 0.1340 -0.1109 -674 1970 -2278
O7 0.3406 0.0202 -0.0007 455 -617 630
N8 -0.0784 0.1039 0.1292 -1377 2840 4285
O9 -0.2099 0.1294 0.1013 -1324 535 -3
H10 -0.2110 -0.1832 -0.1465 -7 -161 -351
H11 -0.0969 -0.2191 -0.0152 182 -441 28
H12 -0.2454 -0.1264 0.0192 836 -414 -836
H13 -0.1546 0.0634 -0.1182 -202 -100 -35
H14 -0.0139 -0.0329 -0.1565 13 193 142
H15 0.1302 -0.1105 0.0686 83 -837 51
H16 0.1456 0.0307 0.1746 43 -254 -271
H17 0.3950 0.0670 -0.0625 712 374 -595
H18 -0.2406 0.1841 0.1752 349 -315 -369